**Conformers, computed (isolated molecules, atoms numbered as in the SMILES, hydrogens last, machine-learned potential, ±0.004 eV)**

**CC(=O)c1c([C@@H](O)[C@@H]2CO[C@H]3NCC[C@H]3C2)ncn1C(C)=O**

conformer: shape, ΔE (eV)
1: C1-C2-C4-C5 137°; C4-C5-C6-O7 -41°; C5-C6-O7-H27 70°; C5-C6-C8-C9 173°; C18-N19-C20-C21 -22°; C6 on C8 equatorial; N12 on C11 equatorial; C14 on C15 axial; hydrogen bond O7-H···O3 1.97 Å, 0.000
2: C1-C2-C4-C5 131°; C4-C5-C6-O7 140°; C5-C6-O7-H27 42°; C5-C6-C8-C9 -178°; C18-N19-C20-C21 -18°; C6 on C8 equatorial; N12 on C11 equatorial; C14 on C15 axial; hydrogen bond O7-H···N17 2.26 Å, 0.012
3: C1-C2-C4-C5 132°; C4-C5-C6-O7 -25°; C5-C6-O7-H27 61°; C5-C6-C8-C9 63°; C18-N19-C20-C21 -21°; C6 on C8 equatorial; N12 on C11 equatorial; C14 on C15 axial; hydrogen bond O7-H···O3 1.93 Å, 0.040
4: C1-C2-C4-C5 96°; C4-C5-C6-O7 -15°; C5-C6-O7-H27 98°; C5-C6-C8-C9 -74°; C18-N19-C20-C21 4°; C6 on C8 axial; N12 on C11 axial; C14 on C15 equatorial; hydrogen bond O7-H···O10 1.87 Å, 0.071
5: C1-C2-C4-C5 -130°; C4-C5-C6-O7 118°; C5-C6-O7-H27 52°; C5-C6-C8-C9 179°; C18-N19-C20-C21 19°; C6 on C8 axial; N12 on C11 axial; C14 on C15 equatorial, 0.078

**CC(=O)c1c(C)cc(NN)c2[nH]nnc12**

1: C1-C2-C4-C5 155°; C7-C8-N9-N10 -153°; C8-N9-N10-H24 -153°, 0.000
2: C1-C2-C4-C5 -155°; C7-C8-N9-N10 15°; C8-N9-N10-H24 37°, 0.109
3: C1-C2-C4-C5 155°; C7-C8-N9-N10 15°; C8-N9-N10-H24 37°, 0.111
4: C1-C2-C4-C5 155°; C7-C8-N9-N10 10°; C8-N9-N10-H24 -149°, 0.158

**CC(=O)c1c(C)cnn1CCO**

1: C1-C2-C4-C5 13°; N8-N9-C10-C11 86°; N9-C10-C11-O12 58°; C10-C11-O12-H24 38°; hydrogen bond O12-H···O3 1.98 Å, 0.000
2: C1-C2-C4-C5 -2°; N8-N9-C10-C11 10°; N9-C10-C11-O12 -68°; C10-C11-O12-H24 67°; hydrogen bond O12-H···N8 2.10 Å, 0.009
3: C1-C2-C4-C5 5°; N8-N9-C10-C11 100°; N9-C10-C11-O12 166°; C10-C11-O12-H24 -71°, 0.081
4: C1-C2-C4-C5 8°; N8-N9-C10-C11 94°; N9-C10-C11-O12 -175°; C10-C11-O12-H24 -173°, 0.118

**CC(=O)c1c(C)noc1C(=O)n1cnnn1**

1: C1-C2-C4-C5 19°; O8-C9-C10-O11 53°; C9-C10-N12-C13 -170°, 0.000
2: C1-C2-C4-C5 -169°; O8-C9-C10-O11 -131°; C9-C10-N12-C13 -168°, 0.032
3: C1-C2-C4-C5 167°; O8-C9-C10-O11 -55°; C9-C10-N12-C13 174°, 0.060
4: C1-C2-C4-C5 165°; O8-C9-C10-O11 144°; C9-C10-N12-C13 -12°, 0.097